Computed electron affinities of radicals (isolated molecules, 298.15 K, ±0.5 kcal/mol):

radical: anion, electron affinity (kcal/mol)
[O]N1CCN(CO)CC1: [O-]N1CCN(CO)CC1, 17.5
[O]CN1CCN(O)CC1: [O-]CN1CCN(O)CC1, 51.2